**Calculated conformers (isolated molecules, atoms numbered as in the SMILES, hydrogens last, ±0.1 kcal/mol)**

**N#CCC[P@@H]c1ccc(C#N)cc1**

{"conformer": "1", "shape": "C2-C3-C4-P5 179°; C3-C4-P5-C6 -51°; C4-P5-C6-C7 -73°", "delta_e_kcal_per_mol": 0.00}
{"conformer": "2", "shape": "C2-C3-C4-P5 179°; C3-C4-P5-C6 74°; C4-P5-C6-C7 74°", "delta_e_kcal_per_mol": 0.60}
{"conformer": "3", "shape": "C2-C3-C4-P5 66°; C3-C4-P5-C6 -174°; C4-P5-C6-C7 86°", "delta_e_kcal_per_mol": 0.70}
{"conformer": "4", "shape": "C2-C3-C4-P5 -69°; C3-C4-P5-C6 87°; C4-P5-C6-C7 63°", "delta_e_kcal_per_mol": 1.04}
{"conformer": "5", "shape": "C2-C3-C4-P5 -64°; C3-C4-P5-C6 -175°; C4-P5-C6-C7 96°", "delta_e_kcal_per_mol": 1.77}

**N#CCP**

{"conformer": "1", "shape": "C2-C3-P4-H7 -48°", "delta_e_kcal_per_mol": 0.00}
{"conformer": "2", "shape": "C2-C3-P4-H7 72°", "delta_e_kcal_per_mol": 0.89}

**N#CC[P@@H]B(O)O**

{"conformer": "1", "shape": "C2-C3-P4-B5 60°; C3-P4-B5-O6 141°; P4-B5-O6-H11 173°; P4-B5-O7-H12 3°; hydrogen bond O7-H···N1 2.24 Å", "delta_e_kcal_per_mol": 0.00}
{"conformer": "2", "shape": "C2-C3-P4-B5 -56°; C3-P4-B5-O6 145°; P4-B5-O6-H11 -7°; P4-B5-O7-H12 -178°", "delta_e_kcal_per_mol": 0.69}
{"conformer": "3", "shape": "C2-C3-P4-B5 -43°; C3-P4-B5-O6 20°; P4-B5-O6-H11 8°; P4-B5-O7-H12 5°; hydrogen bond O6-H···N1 2.19 Å", "delta_e_kcal_per_mol": 2.59}
{"conformer": "4", "shape": "C2-C3-P4-B5 -173°; C3-P4-B5-O6 -28°; P4-B5-O6-H11 -175°; P4-B5-O7-H12 176°", "delta_e_kcal_per_mol": 4.56}

**N#CC[P@@H][C@H]1CO1**

{"conformer": "1", "shape": "C2-C3-P4-C5 -51°; C3-P4-C5-C6 -146°", "delta_e_kcal_per_mol": 0.00}
{"conformer": "2", "shape": "C2-C3-P4-C5 -50°; C3-P4-C5-C6 85°", "delta_e_kcal_per_mol": 1.27}
{"conformer": "3", "shape": "C2-C3-P4-C5 -170°; C3-P4-C5-C6 -144°", "delta_e_kcal_per_mol": 1.62}
{"conformer": "4", "shape": "C2-C3-P4-C5 67°; C3-P4-C5-C6 81°", "delta_e_kcal_per_mol": 2.90}
{"conformer": "5", "shape": "C2-C3-P4-C5 -167°; C3-P4-C5-C6 83°", "delta_e_kcal_per_mol": 3.49}

**N#CC[P@@H]CB(O)O**

{"conformer": "1", "shape": "C2-C3-P4-C5 -43°; C3-P4-C5-B6 105°; P4-C5-B6-O7 91°; C5-B6-O7-H14 -178°; C5-B6-O8-H15 2°; hydrogen bond O8-H···N1 2.10 Å", "delta_e_kcal_per_mol": 0.00}
{"conformer": "2", "shape": "C2-C3-P4-C5 -36°; C3-P4-C5-B6 -61°; P4-C5-B6-O7 -81°; C5-B6-O7-H14 179°; C5-B6-O8-H15 1°", "delta_e_kcal_per_mol": 0.14}
{"conformer": "3", "shape": "C2-C3-P4-C5 -46°; C3-P4-C5-B6 -76°; P4-C5-B6-O7 43°; C5-B6-O7-H14 178°; C5-B6-O8-H15 -179°", "delta_e_kcal_per_mol": 4.03}
{"conformer": "4", "shape": "C2-C3-P4-C5 -170°; C3-P4-C5-B6 -80°; P4-C5-B6-O7 68°; C5-B6-O7-H14 -180°; C5-B6-O8-H15 178°", "delta_e_kcal_per_mol": 5.90}

**N#CC[P@@H]CCF**

{"conformer": "1", "shape": "C2-C3-P4-C5 -46°; C3-P4-C5-C6 -85°; P4-C5-C6-F7 59°", "delta_e_kcal_per_mol": 0.00}
{"conformer": "2", "shape": "C2-C3-P4-C5 -46°; C3-P4-C5-C6 177°; P4-C5-C6-F7 -60°", "delta_e_kcal_per_mol": 1.28}
{"conformer": "3", "shape": "C2-C3-P4-C5 60°; C3-P4-C5-C6 42°; P4-C5-C6-F7 53°", "delta_e_kcal_per_mol": 1.31}
{"conformer": "4", "shape": "C2-C3-P4-C5 -161°; C3-P4-C5-C6 -84°; P4-C5-C6-F7 62°", "delta_e_kcal_per_mol": 1.84}
{"conformer": "5", "shape": "C2-C3-P4-C5 63°; C3-P4-C5-C6 69°; P4-C5-C6-F7 -61°", "delta_e_kcal_per_mol": 1.89}